Conformers of CO[C@]1(/N=N/[C@@H]2C[C@H](C(F)(F)F)NCN2)NC[C@H](C(C)(C)C)CO1 (calculated, isolated molecules, atoms numbered as in the SMILES, hydrogens last, machine-learned potential, ±0.4 kJ/mol)

conformer	shape	relative energy (kJ/mol)
1	C1-O2-C3-N4 -56°; O2-C3-N4-N5 -103°; N4-N5-C6-C7 -95°; C7-C8-C9-F10 -56°; C17-C18-C19-C20 -51°	0.00
2	C1-O2-C3-N4 -60°; O2-C3-N4-N5 145°; N4-N5-C6-C7 99°; C7-C8-C9-F10 65°; C17-C18-C19-C20 -174°	3.58
3	C1-O2-C3-N4 -60°; O2-C3-N4-N5 145°; N4-N5-C6-C7 -102°; C7-C8-C9-F10 64°; C17-C18-C19-C20 68°	4.15
4	C1-O2-C3-N4 -174°; O2-C3-N4-N5 150°; N4-N5-C6-C7 101°; C7-C8-C9-F10 -56°; C17-C18-C19-C20 177°	5.16
5	C1-O2-C3-N4 66°; O2-C3-N4-N5 -170°; N4-N5-C6-C7 -41°; C7-C8-C9-F10 65°; C17-C18-C19-C20 -58°; O2 on C3 axial; N4 on C3 equatorial; C19 on C18 equatorial; N5 on C6 equatorial; C9 on C8 equatorial	7.43